## Proton affinities, computed (isolated molecules, 298.15 K, ±2 kJ/mol)

### O=P(O)(O)CC=CCC(F)(F)F

{"ion_formed": "OP(O)(=[OH+])CC=CCC(F)(F)F", "atom": "O", "proton_affinity_kj_per_mol": 871.0}
{"ion_formed": "O=P(O)([OH2+])CC=CCC(F)(F)F", "atom": "O", "proton_affinity_kj_per_mol": 743.4}

### CN(C)c1coc(S(C)(=O)=O)n1

{"ion_formed": "CN(C)c1coc(S(C)(=O)=O)[nH+]1", "atom": "N", "proton_affinity_kj_per_mol": 885.8}
{"ion_formed": "C[NH+](C)c1coc(S(C)(=O)=O)n1", "atom": "N", "proton_affinity_kj_per_mol": 883.1}
{"ion_formed": "CN(C)c1coc(S(C)(=O)=[OH+])n1", "atom": "O", "proton_affinity_kj_per_mol": 815.0}